**Electron affinities of radicals, computed (gas phase, 298.15 K, ±0.02 eV)**

{"radical": "O=C=C([CH]C(=O)O)CC(F)F", "anion": "O=C=C([CH-]C(=O)O)CC(F)F", "electron_affinity_ev": 1.996}
{"radical": "[O]C(=O)CC(=C=O)CC(F)F", "anion": "O=C=C(CC(=O)[O-])CC(F)F", "electron_affinity_ev": 3.988}
{"radical": "O=C=C([CH]C(=O)O)OC(F)(F)F", "anion": "O=C=C([CH-]C(=O)O)OC(F)(F)F", "electron_affinity_ev": 2.367}
{"radical": "[O]C(=O)C(=C=O)CC1CO1", "anion": "O=C=C(CC1CO1)C(=O)[O-]", "electron_affinity_ev": 3.914}
{"radical": "[O]CCC(=C=O)Cc1ccco1", "anion": "O=C=C(CC[O-])Cc1ccco1", "electron_affinity_ev": 2.387}
{"radical": "[O]CC(=C=O)c1cccs1", "anion": "O=C=C(C[O-])c1cccs1", "electron_affinity_ev": 2.737}
{"radical": "O=C=C(C[S])CC(=O)O", "anion": "O=C=C(C[S-])CC(=O)O", "electron_affinity_ev": 3.139}
{"radical": "O=C=C([CH]C(=O)O)CS", "anion": "O=C=C([CH-]C(=O)O)CS", "electron_affinity_ev": 1.927}
{"radical": "[O]C(=O)CC(=C=O)CS", "anion": "O=C=C(CS)CC(=O)[O-]", "electron_affinity_ev": 3.915}